Electron affinities of radicals (calculated, gas phase, 298.15 K, machine-learned potential, ±0.7 kcal/mol):

radical: anion | electron affinity (kcal/mol)
- C1CCOC[N]C1: C1CCOC[N-]C1 | 28.2
- COC(=O)[CH]NS(=O)(=O)c1cccc(C(=O)O)c1: COC(=O)[CH-]NS(=O)(=O)c1cccc(C(=O)O)c1 | 61.1
- COC(=O)C[N]S(=O)(=O)c1cccc(C(=O)O)c1: COC(=O)C[N-]S(=O)(=O)c1cccc(C(=O)O)c1 | 85.3
- COC(=O)CNS(=O)(=O)c1cccc(C([O])=O)c1: COC(=O)CNS(=O)(=O)c1cccc(C(=O)[O-])c1 | 97.3